Electron affinities of radicals (calculated, isolated molecules, 298.15 K, ±0.02 eV)

{"radical": "N#Cc1ccc2cccc(C[NH])c2c1", "anion": "N#Cc1ccc2cccc(C[NH-])c2c1", "electron_affinity_ev": 1.457}
{"radical": "N#Cc1ccc2cccc([S])c2c1", "anion": "N#Cc1ccc2cccc([S-])c2c1", "electron_affinity_ev": 2.906}